Calculated bond strengths (isolated molecules, 298.15 K, ±0.02 eV)

**Oc1ccc(F)cc1**

bond	radicals formed	bond dissociation enthalpy (eV)
C-F	Oc1cc[c]cc1 + [F] (fluorine atom)	5.477
C-H	Oc1c[c]c(F)cc1 + [H] (hydrogen atom)	4.994
C-H	Oc1[c]cc(F)cc1 + [H] (hydrogen atom)	4.924
C-O	[OH] (hydroxyl radical) + Fc1cc[c]cc1	4.816
O-H	[O]c1ccc(F)cc1 + [H] (hydrogen atom)	3.734

**Oc1ccc(O)cc1**

bond	radicals formed	bond dissociation enthalpy (eV)
C-H	Oc1[c]cc(O)cc1 + [H] (hydrogen atom)	4.910
C-O	[OH] (hydroxyl radical) + Oc1cc[c]cc1	4.800
O-H	[O]c1ccc(O)cc1 + [H] (hydrogen atom)	3.606

**Sc1ccc(-c2ccccc2)cc1**

bond	radicals formed	bond dissociation enthalpy (eV)
C-C	Sc1cc[c]cc1 + [c]1ccccc1 (phenyl radical)	5.147
C-H	Sc1ccc(-c2cc[c]cc2)cc1 + [H] (hydrogen atom)	4.901
C-H	Sc1[c]cc(-c2ccccc2)cc1 + [H] (hydrogen atom)	4.889
C-H	Sc1ccc(-c2c[c]ccc2)cc1 + [H] (hydrogen atom)	4.883
C-H	Sc1c[c]c(-c2ccccc2)cc1 + [H] (hydrogen atom)	4.877
C-H	Sc1ccc(-c2[c]cccc2)cc1 + [H] (hydrogen atom)	4.877
C-S	[SH] (sulfanyl radical) + [c]1ccc(-c2ccccc2)cc1	3.818
S-H	[S]c1ccc(-c2ccccc2)cc1 + [H] (hydrogen atom)	3.449

**Sc1ccc(Br)cc1**

bond	radicals formed	bond dissociation enthalpy (eV)
C-H	Sc1c[c]c(Br)cc1 + [H] (hydrogen atom)	4.942
C-H	Sc1[c]cc(Br)cc1 + [H] (hydrogen atom)	4.896
C-S	[SH] (sulfanyl radical) + Brc1cc[c]cc1	3.810
C-Br	Sc1cc[c]cc1 + [Br] (bromine atom)	3.572
S-H	[S]c1ccc(Br)cc1 + [H] (hydrogen atom)	3.477

**Sc1ccc(C2CC2)cc1**

bond	radicals formed	bond dissociation enthalpy (eV)
C-C	Sc1cc[c]cc1 + [CH]1CC1	4.904
C-H	Sc1[c]cc(C2CC2)cc1 + [H] (hydrogen atom)	4.883
C-H	Sc1c[c]c(C2CC2)cc1 + [H] (hydrogen atom)	4.858
C-H	Sc1ccc(C2[CH]C2)cc1 + [H] (hydrogen atom)	4.724
C-H	Sc1ccc([C]2CC2)cc1 + [H] (hydrogen atom)	4.198
C-S	[SH] (sulfanyl radical) + [c]1ccc(C2CC2)cc1	3.814
S-H	[S]c1ccc(C2CC2)cc1 + [H] (hydrogen atom)	3.420

**Sc1ccc(Cc2ccccc2)cc1**

bond	radicals formed	bond dissociation enthalpy (eV)
C-H	Sc1ccc(Cc2cc[c]cc2)cc1 + [H] (hydrogen atom)	4.897
C-H	Sc1[c]cc(Cc2ccccc2)cc1 + [H] (hydrogen atom)	4.885
C-H	Sc1ccc(Cc2[c]cccc2)cc1 + [H] (hydrogen atom)	4.883
C-H	Sc1ccc(Cc2c[c]ccc2)cc1 + [H] (hydrogen atom)	4.879
C-H	Sc1c[c]c(Cc2ccccc2)cc1 + [H] (hydrogen atom)	4.879
C-C	Sc1cc[c]cc1 + [CH2]c1ccccc1 (benzyl radical)	3.956
C-C	[CH2]c1ccc(S)cc1 + [c]1ccccc1 (phenyl radical)	3.889
C-S	[SH] (sulfanyl radical) + [c]1ccc(Cc2ccccc2)cc1	3.810
C-H	Sc1ccc([CH]c2ccccc2)cc1 + [H] (hydrogen atom)	3.573
S-H	[S]c1ccc(Cc2ccccc2)cc1 + [H] (hydrogen atom)	3.450